# Computed acidities of C=CCC(O)OC (gas phase, 298.15 K, ±1.8 kJ/mol)

ion formed: atom, deprotonation enthalpy (kJ/mol)
- C=CCC([O-])OC: O, 1519